Bond strengths, calculated (gas phase, 298.15 K, some bonds left out, from a machine-learned potential, ±0.5 kcal/mol):

O=C(CCO)CCF

bond	radicals formed	bond dissociation enthalpy (kcal/mol)
C-C	[CH2]C(=O)CCF + [CH2]O	82.9
C-C	O=[C]CCO + [CH2]CF	85.0
C-C	[CH2]C(=O)CCO + [CH2]F	85.5
C-C	O=[C]CCF + [CH2]CO	86.9
C-H	O=C([CH]CF)CCO + hydrogen atom ([H])	93.3
C-H	O=C([CH]CO)CCF + hydrogen atom ([H])	93.5
C-H	O=C(C[CH]O)CCF + hydrogen atom ([H])	95.3
C-O	[CH2]CC(=O)CCF + hydroxyl radical ([OH])	96.0
C-H	O=C(C[CH]F)CCO + hydrogen atom ([H])	100.2
O-H	[O]CCC(=O)CCF + hydrogen atom ([H])	107.6
C-F	[CH2]CC(=O)CCO + fluorine atom ([F])	112.1

NC=CBr

bond	radicals formed	bond dissociation enthalpy (kcal/mol)
C-Br	[CH]=CN + bromine atom ([Br])	84.0
N-H	[NH]C=CBr + hydrogen atom ([H])	89.3
C-N	amino radical ([NH2]) + [CH]=CBr	103.6
C-H	N[C]=CBr + hydrogen atom ([H])	106.6
C-H	NC=[C]Br + hydrogen atom ([H])	112.9

O=C(CC(=O)OCS)OO

bond	radicals formed	bond dissociation enthalpy (kcal/mol)
O-O	[O]C(=O)CC(=O)OCS + hydroxyl radical ([OH])	46.3
C-S	[CH2]OC(=O)CC(=O)OO + sulfanyl radical ([SH])	75.0
C-O	O=[C]CC(=O)OCS + [O]O	81.6
C-O	[O]C(=O)CC(=O)OO + [CH2]S	85.3
C-C	[CH2]C(=O)OO + O=[C]OCS	86.9
S-H	O=C(CC(=O)OC[S])OO + hydrogen atom ([H])	87.9
O-H	[O]OC(=O)CC(=O)OCS + hydrogen atom ([H])	96.1
C-H	O=C([CH]C(=O)OCS)OO + hydrogen atom ([H])	96.8
C-H	O=C(CC(=O)O[CH]S)OO + hydrogen atom ([H])	97.4
C-O	O=[C]CC(=O)OO + [O]CS	99.8

NCC(=C=O)Cc1ccccc1

bond	radicals formed	bond dissociation enthalpy (kcal/mol)
C-N	amino radical ([NH2]) + [CH2]C(=C=O)Cc1ccccc1	75.8
C-H	N[CH]C(=C=O)Cc1ccccc1 + hydrogen atom ([H])	77.0
C-C	NC[C]=C=O + benzyl radical ([CH2]c1ccccc1)	78.4
C-H	NCC(=C=O)[CH]c1ccccc1 + hydrogen atom ([H])	83.3
C-C	[CH2]N + O=C=[C]Cc1ccccc1	84.3
C-C	[CH2]C(=C=O)CN + phenyl radical ([c]1ccccc1)	92.0
N-H	[NH]CC(=C=O)Cc1ccccc1 + hydrogen atom ([H])	100.7
C-H	NCC(=C=O)Cc1c[c]ccc1 + hydrogen atom ([H])	112.5
C-H	NCC(=C=O)Cc1[c]cccc1 + hydrogen atom ([H])	112.7
C-H	NCC(=C=O)Cc1cc[c]cc1 + hydrogen atom ([H])	112.8

CP(C)(=O)C[N+](=O)[O-]

bond	radicals formed	bond dissociation enthalpy (kcal/mol)
C-N	[CH2]P(C)(C)=O + O=[N+][O-]	58.6
C-P	C[P](C)=O + [CH2][N+](=O)[O-]	82.7
C-P	methyl radical ([CH3]) + C[P](=O)C[N+](=O)[O-]	88.7
C-H	CP(C)(=O)[CH][N+](=O)[O-] + hydrogen atom ([H])	99.8
C-H	[CH2]P(C)(=O)C[N+](=O)[O-] + hydrogen atom ([H])	103.4

CC(=O)CCCCCC(C)C

bond	radicals formed	bond dissociation enthalpy (kcal/mol)
C-C	acetyl radical (C[C]=O) + [CH2]CCCCC(C)C	83.6
C-C	[CH2]C(C)=O + [CH2]CCCC(C)C	83.8
C-C	methyl radical ([CH3]) + CC(C)CCCCC[C]=O	84.2
C-C	[CH2]CCCCC(C)=O + isopropyl radical (C[CH]C)	87.0
C-C	C[CH]CCCCCC(C)=O + methyl radical ([CH3])	88.3
C-C	[CH2]CCCC(C)=O + [CH2]C(C)C	88.4
C-C	[CH2]CCC(C)=O + [CH2]CC(C)C	88.7
C-C	[CH2]CC(C)=O + [CH2]CCC(C)C	88.9
C-H	CC(=O)[CH]CCCCC(C)C + hydrogen atom ([H])	91.7
C-H	[CH2]C(=O)CCCCCC(C)C + hydrogen atom ([H])	96.4
C-H	C[C](C)CCCCCC(C)=O + hydrogen atom ([H])	96.5
C-H	CC(=O)CCC[CH]CC(C)C + hydrogen atom ([H])	98.4
C-H	CC(=O)C[CH]CCCC(C)C + hydrogen atom ([H])	98.5
C-H	CC(=O)CCCC[CH]C(C)C + hydrogen atom ([H])	98.8
C-H	CC(=O)CC[CH]CCC(C)C + hydrogen atom ([H])	98.9
C-H	[CH2]C(C)CCCCCC(C)=O + hydrogen atom ([H])	101.6

CSSCc1ccc(F)cc1

bond	radicals formed	bond dissociation enthalpy (kcal/mol)
C-S	CS[S] + [CH2]c1ccc(F)cc1	48.6
C-S	methyl radical ([CH3]) + Fc1ccc(CS[S])cc1	60.2
S-S	C[S] + Fc1ccc(C[S])cc1	67.2
C-H	CSS[CH]c1ccc(F)cc1 + hydrogen atom ([H])	86.7
C-H	[CH2]SSCc1ccc(F)cc1 + hydrogen atom ([H])	96.1
C-C	[CH2]SSC + Fc1cc[c]cc1	99.6
C-H	CSSCc1[c]cc(F)cc1 + hydrogen atom ([H])	113.4
C-H	CSSCc1c[c]c(F)cc1 + hydrogen atom ([H])	115.2
C-F	CSSCc1cc[c]cc1 + fluorine atom ([F])	126.5

CN(CCO)C(=O)Cc1ccccc1

bond	radicals formed	bond dissociation enthalpy (kcal/mol)
C-C	CN([C]=O)CCO + benzyl radical ([CH2]c1ccccc1)	75.4
C-C	[CH2]N(C)C(=O)Cc1ccccc1 + [CH2]O	81.5
C-H	CN(CCO)C(=O)[CH]c1ccccc1 + hydrogen atom ([H])	86.7
C-N	methyl radical ([CH3]) + O=C(Cc1ccccc1)[N]CCO	89.1
C-N	C[N]CCO + O=[C]Cc1ccccc1	91.7
C-N	C[N]C(=O)Cc1ccccc1 + [CH2]CO	92.2
C-H	CN(C[CH]O)C(=O)Cc1ccccc1 + hydrogen atom ([H])	92.5
C-H	[CH2]N(CCO)C(=O)Cc1ccccc1 + hydrogen atom ([H])	93.0
C-H	CN([CH]CO)C(=O)Cc1ccccc1 + hydrogen atom ([H])	95.0
C-O	[CH2]CN(C)C(=O)Cc1ccccc1 + hydroxyl radical ([OH])	96.9
C-C	[CH2]C(=O)N(C)CCO + phenyl radical ([c]1ccccc1)	100.2
O-H	CN(CC[O])C(=O)Cc1ccccc1 + hydrogen atom ([H])	107.8
C-H	CN(CCO)C(=O)Cc1[c]cccc1 + hydrogen atom ([H])	112.4
C-H	CN(CCO)C(=O)Cc1c[c]ccc1 + hydrogen atom ([H])	112.5
C-H	CN(CCO)C(=O)Cc1cc[c]cc1 + hydrogen atom ([H])	112.9